Relaxed molecules: calculated positions (Å); atoms in no particular order

{"atoms": ["H", "H", "H", "C", "F", "C", "O", "S", "H", "F", "C", "S", "F", "C", "H"],
 "positions": [[-3.223, 0.205, -0.962], [-0.691, 1.246, 1.886], [-1.722, 0.014, -1.904], [-0.319, 1.153, 0.869], [2.726, -0.832, -1.46], [2.05, -0.817, -0.329], [0.799, -0.416, -0.588], [-1.556, 1.804, -0.292], [0.602, 1.722, 0.76], [2.096, -2.041, 0.21], [-2.137, 0.2, -0.918], [-1.63, -1.099, 0.222], [2.68, -0.003, 0.532], [-0.063, -0.311, 0.565], [0.388, -0.822, 1.414]]}

SMILES: FC(F)(F)O[C@H]1CSCS1


{"atoms": ["H", "H", "C", "H", "C", "C", "C", "N", "H", "H", "O", "C", "H", "C", "H", "H", "H", "H", "N", "C"],
 "positions": [[2.197, 0.655, 0.761], [-0.805, -0.374, 2.2], [-3.354, 0.246, 0.34], [0.334, -1.495, 0.367], [-2.297, 0.358, 0.906], [-0.019, 1.815, -0.259], [-1.004, 0.493, 1.57], [-0.155, 2.779, -0.885], [-1.017, 1.371, 2.218], [1.613, -2.525, -1.456], [1.424, -0.497, -1.075], [0.269, -0.617, -0.285], [-0.628, -0.696, -0.907], [0.18, 0.62, 0.597], [-4.29, 0.158, -0.154], [2.46, -1.408, -2.549], [0.697, -1.6, -2.669], [1.447, 1.583, 1.879], [1.4, 0.702, 1.384], [1.548, -1.571, -1.984]]}

SMILES: C#CC[C@](N)(C#N)COC


{"atoms": ["H", "H", "H", "H", "H", "C", "H", "H", "C", "H", "H", "C", "C", "C", "C", "N", "C", "N", "C", "H", "C", "C"],
 "positions": [[2.835, 2.533, 3.703], [-0.429, 0.158, -2.748], [-4.181, -1.858, -0.378], [0.404, 1.589, -0.544], [2.263, -0.653, -0.677], [0.918, 0.756, -0.082], [-2.0, -1.689, 0.784], [-2.691, -0.076, -3.758], [-1.243, -0.279, -2.187], [4.213, 1.694, 2.991], [3.063, 0.809, 3.996], [-1.032, -0.734, -0.889], [2.361, 1.296, 2.07], [-3.331, -1.41, -0.877], [0.278, -0.589, -0.215], [-3.548, -0.973, -2.12], [1.694, 1.057, 1.093], [1.424, -0.227, -1.054], [-2.506, -0.421, -2.749], [0.456, -1.264, 0.613], [-2.109, -1.315, -0.225], [3.161, 1.597, 3.252]]}

SMILES: CC#C[C@H]1N[C@@H]1c1ccncc1


{"atoms": ["C", "H", "H", "H", "O", "H", "C", "H", "H", "H", "C", "N", "H", "C", "H"],
 "positions": [[0.67, -0.279, 0.201], [-0.628, 2.846, 1.027], [0.754, 2.559, -0.054], [-0.839, -2.318, -1.936], [-1.543, 0.593, 0.389], [1.375, 0.084, -0.552], [0.189, 2.172, 0.794], [-0.642, -1.935, 0.519], [1.241, -0.414, 1.124], [0.842, -2.332, -0.344], [0.052, -1.587, -0.25], [-0.573, -1.419, -1.56], [0.876, 2.109, 1.637], [-0.351, 0.807, 0.455], [-1.425, -0.885, -1.447]]}

SMILES: CC(=O)CCN


{"atoms": ["H", "H", "H", "H", "H", "H", "H", "C", "H", "H", "C", "H", "H", "C", "C", "C", "C", "C", "H", "C", "H", "H", "C", "C", "O", "O", "C", "C", "O", "C"],
 "positions": [[-0.964, 1.268, 0.369], [0.046, -1.255, -2.627], [-0.049, 4.196, 0.048], [-0.947, -3.263, -3.09], [0.459, 0.71, -1.263], [2.085, -1.76, 1.838], [1.137, 2.652, 2.138], [0.474, -1.386, -1.646], [-0.016, -4.715, -3.52], [2.427, 0.707, 1.893], [0.705, -0.261, -0.854], [-3.285, 2.484, 2.95], [1.665, -3.76, 0.446], [0.79, 1.887, 1.455], [1.397, -2.774, 0.095], [-0.539, 2.169, 0.807], [1.626, -1.651, 0.865], [0.812, -2.647, -1.167], [0.677, -3.104, -3.805], [-1.473, 2.768, 1.856], [-3.327, 1.91, 1.261], [-2.455, 0.979, 2.462], [1.531, 0.783, 1.287], [0.051, -3.701, -3.141], [-1.195, 3.819, 2.387], [-0.472, 2.937, -1.469], [-2.721, 1.994, 2.163], [1.265, -0.371, 0.417], [0.627, -3.805, -1.852], [-0.34, 3.193, -0.298]]}

SMILES: COc1ccc(/C=C\[C@H](C=O)C(C)=O)cc1


{"atoms": ["H", "H", "H", "H", "H", "N", "C", "H", "C", "N", "H", "H", "C", "C", "S", "C"],
 "positions": [[1.1, -2.728, -2.434], [-0.935, -1.849, -1.077], [-1.952, 1.618, 1.729], [0.304, 0.594, 1.358], [-1.822, 2.458, 0.193], [0.039, 4.013, 2.204], [-0.282, 0.994, 0.525], [2.546, -3.04, -1.464], [1.487, -2.804, -1.422], [-1.047, -0.063, -0.11], [0.426, 1.434, -0.186], [0.97, -3.585, -0.871], [-1.247, 2.061, 1.027], [-0.396, -1.038, -0.595], [1.35, -1.223, -0.565], [-0.542, 3.159, 1.687]]}

SMILES: CS/C=N\CCC#N